Bonds broken and formed, computed (gas phase, 298.15 K, bond dissociation enthalpies in kJ/mol, ±2 kJ/mol):

CC(C)CNC(=O)C[N+](=O)[O-] + [H][H] (hydrogen) -> O=[NH+][O-] + CC(=O)NCC(C)C
Broken: N-C in CC(C)CNC(=O)C[N+](=O)[O-] 233.5, H-H in [H][H] (hydrogen) 435.4
Formed: N-H in O=[NH+][O-] 294.5, C-H in CC(=O)NCC(C)C 411.9
ΔH = 668.9 - 706.4 = -37.5 kJ/mol

CS(=O)C1CCC=C1S + ClCl (chlorine) -> Cl (hydrogen chloride) + CS(=O)C1C(S)=CCC1Cl
Broken: H-C in CS(=O)C1CCC=C1S 399.6, Cl-Cl in ClCl (chlorine) 242.0
Formed: H-Cl in Cl (hydrogen chloride) 431.1, C-Cl in CS(=O)C1C(S)=CCC1Cl 327.3
ΔH = 641.6 - 758.4 = -116.8 kJ/mol